# Calculated reaction thermochemistry (gas phase, 298.15 K, ±2 kJ/mol)

reaction                                                      type                              heat of reaction (kJ/mol)
C=CCCC(O)OC + hydrogen, [H][H] ⇌ CCCCC(O)OC                   hydrogenation of the C=C bond     -124.3
CC#CC(O)CC(=O)O + methanol, CO ⇌ CC#CC(O)CC(=O)OC + water, O  esterification with methanol      -21.6
CC(=O)C(C)O + methylamine, CN ⇌ CN=C(C)C(C)O + water, O       imine formation with methylamine  -7.0